**Calculated geometry of CC#C[C@@H]1O[C@@H]1P(C)C, C7H11OP (isolated molecules, Å, at the energy minimum)**

20
CC#C[C@@H]1O[C@@H]1P(C)C
C -0.29 3.74 -0.25
C -0.67 2.37 -0.58
C -0.98 1.23 -0.84
C -1.37 -0.10 -1.21
O -1.69 -1.03 -0.17
C -0.53 -1.29 -0.97
P 1.15 -1.30 -0.24
C 1.04 -2.98 0.49
C 0.91 -0.32 1.29
H 0.27 3.76 0.69
H -1.16 4.37 -0.15
H 0.35 4.16 -1.03
H -2.06 -0.15 -2.05
H -0.67 -2.11 -1.68
H 1.93 -3.17 1.09
H 1.00 -3.73 -0.30
H 0.15 -3.09 1.12
H 1.73 -0.56 1.96
H -0.04 -0.55 1.76
H 0.95 0.75 1.07

Rotational constants (GHz): 2.414, 0.819, 0.683